Bonds broken and formed (computed, isolated molecules, 298.15 K, bond dissociation enthalpies in kJ/mol, machine-learned potential, ±2 kJ/mol)

COC(=O)c1nc2ccc([N+](=O)[O-])cc2[nH]1 + hydrogen ([H][H]) → O=Cc1nc2ccc([N+](=O)[O-])cc2[nH]1 + methanol (CO); broken C-O in COC(=O)c1nc2ccc([N+](=O)[O-])cc2[nH]1 430.5, H-H in hydrogen ([H][H]) 435.4; formed C-H in O=Cc1nc2ccc([N+](=O)[O-])cc2[nH]1 397.6, O-H in methanol (CO) 438.1; ΔH 865.9 - 835.7 = 30.2 kJ/mol

NC(O)CCl + hydrogen ([H][H]) → hydrogen chloride (Cl) + CC(N)O; broken Cl-C in NC(O)CCl 362.6, H-H in hydrogen ([H][H]) 435.4; formed Cl-H in hydrogen chloride (Cl) 431.1, C-H in CC(N)O 428.9; ΔH 798.0 - 860.0 = -62.0 kJ/mol

O=[N+]([O-])c1ccc2c(O)c[nH]c2c1 + hydrogen chloride (Cl) → Oc1c[nH]c2cc(Cl)ccc12 + O=[NH+][O-]; broken C-N in O=[N+]([O-])c1ccc2c(O)c[nH]c2c1 315.1, Cl-H in hydrogen chloride (Cl) 431.1; formed C-Cl in Oc1c[nH]c2cc(Cl)ccc12 406.6, N-H in O=[NH+][O-] 294.5; ΔH 746.2 - 701.1 = 45.1 kJ/mol

C=CN1CCOC(C2CC2)C1 + water (O) → ON1CCOC(C2CC2)C1 + ethylene (C=C); broken N-C in C=CN1CCOC(C2CC2)C1 403.6, O-H in water (O) 496.4; formed N-O in ON1CCOC(C2CC2)C1 262.4, C-H in ethylene (C=C) 462.1; ΔH 900.0 - 724.5 = 175.5 kJ/mol